# Computed enthalpies of isomers (gas phase, 298.15 K)

## C6H10O3S (±0.5 kcal/mol)

isomer: ΔH relative to the lowest isomer listed (kcal/mol)
O=C1OC[C@@H](CCO)[C@@H]1S: 0.0
CS[C@@H]1C(=O)OC[C@H]1CO: 1.4
COC[C@@H]1COC(=O)[C@H]1S: 10.0
O=S1(=O)CCC=C1CCO: 19.7
C[S@@](=O)[C@H]1C[C@@H]1CC(=O)O: 21.3
CC(=O)O[C@@H]1C[C@H]1[S@](C)=O: 31.4
CS(=O)(=O)[C@@H]1C[C@H]1/C=C\O: 37.0
CS(=O)(=O)[C@@H]1C[C@H]1[C@@H]1CO1: 53.1

## C6H7BrO3 (±0.5 kcal/mol)

CC(=O)[C@@H]1C(=O)OC[C@H]1Br: 0.0
C=C[C@@H](Br)OC(=O)CC=O: 24.3
O=C1OC[C@@H](Br)[C@@H]1[C@H]1CO1: 29.6
O=C1OC[C@@H]([C@@H]2CO2)[C@@H]1Br: 31.5

## C13H19N5O3S (±0.3 kcal/mol)

NS(=O)(=O)[C@@]12CCCC[C@@H]1[C@@H](NC(=O)c1ncncn1)CC2: 0.0
NS(=O)(=O)[C@@]12CCCC[C@@H]1[C@H](NC(=O)c1ncncn1)CC2: 1.2
NS(=O)(=O)[C@@]12CCCC[C@H]1[C@@H](NC(=O)c1ncncn1)CC2: 3.8
NS(=O)(=O)[C@@]12CCCC[C@H]1[C@H](NC(=O)c1ncncn1)CC2: 4.3

## C11H18N2O4 (±0.3 kcal/mol)

CC(=O)[C@@H]1NCC[C@@H]2C[C@@H](O)C[C@@H]([N+](=O)[O-])[C@H]21: 0.0
CC(=O)[C@@H]1NCC[C@H]2C[C@@H](O)C[C@@H]([N+](=O)[O-])[C@@H]21: 0.6
CC(=O)[C@@H]1NCC[C@@H]2C[C@H](O)C[C@@H]([N+](=O)[O-])[C@@H]21: 3.2
CC(=O)[C@@H]1NCC[C@@H]2C[C@@H](O)C[C@H]([N+](=O)[O-])[C@@H]21: 3.4

## C7H6N2OS (±0.5 kcal/mol)

Cc1cc(C(N)=O)c(C#N)s1: 0.0
CSc1cc2cncnc2o1: 19.2
COc1cccc2nnsc12: 32.5
ONc1cccc2sncc12: 42.5
ONc1ccc2csnc2c1: 47.2
C#CC(=O)c1nscc1CN: 60.9

## C6H14N2OS (±0.2 kcal/mol)

CN(/C=C/[S@@](C)=O)CCN: 0.0
CN(/C=C\[S@@](C)=O)CCN: 2.5

## C17H28N4OSSi (±0.3 kcal/mol)

C[Si](C)(C)[C@@]12C[C@H](Cc3ncsn3)N(C(=O)NC3CC3)CC[C@@H]1C2: 0.0
C[Si](C)(C)[C@@]12C[C@@H](Cc3ncsn3)N(C(=O)NC3CC3)CC[C@@H]1C2: 1.8
C[Si](C)(C)[C@@]12C[C@H](Cc3ncsn3)N(C(=O)NC3CC3)CC[C@H]1C2: 15.7
C[Si](C)(C)[C@@]12C[C@@H](Cc3ncsn3)N(C(=O)NC3CC3)CC[C@H]1C2: 17.5

## C9H13N (±0.2 kcal/mol)

C=C(C)[C@@H]1CC[C@H](C#N)C1: 0.0
C=C(C)[C@@H]1CC[C@@H](C#N)C1: 0.1